## Bond strengths (calculated, isolated molecules, 298.15 K, ±2 kJ/mol)

### C=CC(OC(=O)C[Si](C)(C)C)OC(F)(F)F

bond,radicals formed,bond dissociation enthalpy (kJ/mol)
C-O,C=C[CH]OC(F)(F)F + C[Si](C)(C)CC([O])=O,316
C-O,C=C[CH]OC(=O)C[Si](C)(C)C + [O]C(F)(F)F,355
C-H,C=C[C](OC(=O)C[Si](C)(C)C)OC(F)(F)F + [H],376
C-Si,[CH2]C(=O)OC(C=C)OC(F)(F)F + C[Si](C)C,384
C-Si,C=CC(OC(=O)C[Si](C)C)OC(F)(F)F + [CH3],392
C-C,C=CC(O[C]=O)OC(F)(F)F + [CH2][Si](C)(C)C,406
C-H,C=CC(OC(=O)[CH][Si](C)(C)C)OC(F)(F)F + [H],408
C-O,C=CC([O])OC(F)(F)F + C[Si](C)(C)C[C]=O,412
C-H,[CH2][Si](C)(C)CC(=O)OC(C=C)OC(F)(F)F + [H],425
C-O,C=CC([O])OC(=O)C[Si](C)(C)C + F[C](F)F,428
C-C,[CH]=C + C[Si](C)(C)CC(=O)O[CH]OC(F)(F)F,432
C-H,C=[C]C(OC(=O)C[Si](C)(C)C)OC(F)(F)F + [H],468
C-H,[CH]=CC(OC(=O)C[Si](C)(C)C)OC(F)(F)F + [H],469
C-F,C=CC(O[C](F)F)OC(=O)C[Si](C)(C)C + [F],533

### COc1cocc1N

bond,radicals formed,bond dissociation enthalpy (kJ/mol)
C-O,[CH3] + Nc1cocc1[O],237
N-H,COc1cocc1[NH] + [H],361
C-H,[CH2]Oc1cocc1N + [H],411
C-O,C[O] + Nc1[c]coc1,441
C-N,COc1[c]coc1 + [NH2],453
C-H,COc1[c]occ1N + [H],503
C-H,COc1co[c]c1N + [H],503

### [N-]=[N+]=NC(=O)CCCCC(F)(F)F

bond,radicals formed,bond dissociation enthalpy (kJ/mol)
C-N,[N]=[N+]=[N-] + O=[C]CCCCC(F)(F)F,330
C-C,[CH2]C(=O)N=[N+]=[N-] + [CH2]CCC(F)(F)F,357
C-C,[CH2]CC(=O)N=[N+]=[N-] + [CH2]CC(F)(F)F,377
C-C,[N-]=[N+]=N[C]=O + [CH2]CCCC(F)(F)F,378
C-H,[N-]=[N+]=NC(=O)[CH]CCCC(F)(F)F + [H],389
C-C,[CH2]CCC(=O)N=[N+]=[N-] + [CH2]C(F)(F)F,390
C-H,[N-]=[N+]=NC(=O)CC[CH]CC(F)(F)F + [H],419
C-H,[N-]=[N+]=NC(=O)C[CH]CCC(F)(F)F + [H],420
C-C,[CH2]CCCC(=O)N=[N+]=[N-] + F[C](F)F,426
C-H,[N-]=[N+]=NC(=O)CCC[CH]C(F)(F)F + [H],428
C-F,[N-]=[N+]=NC(=O)CCCC[C](F)F + [F],535

### CC(C)(C)c1nc(C(N)=O)co1

bond,radicals formed,bond dissociation enthalpy (kJ/mol)
C-C,[CH3] + C[C](C)c1nc(C(N)=O)co1,314
C-H,[CH2]C(C)(C)c1nc(C(N)=O)co1 + [H],431
C-N,CC(C)(C)c1nc([C]=O)co1 + [NH2],431
C-C,CC(C)(C)c1n[c]co1 + N[C]=O,462
C-C,C[C](C)C + NC(=O)c1co[c]n1,464
N-H,CC(C)(C)c1nc(C([NH])=O)co1 + [H],484
C-H,CC(C)(C)c1nc(C(N)=O)[c]o1 + [H],512

### CC(CS)N[N+](=O)[O-]

bond,radicals formed,bond dissociation enthalpy (kJ/mol)
N-N,CC([NH])CS + O=[N+][O-],214
C-S,[CH2]C(C)N[N+](=O)[O-] + [SH],319
C-C,C[CH]N[N+](=O)[O-] + [CH2]S,329
C-C,[CH3] + O=[N+]([O-])N[CH]CS,354
S-H,CC(C[S])N[N+](=O)[O-] + [H],364
C-N,C[CH]CS + [NH][N+](=O)[O-],380
C-H,CC([CH]S)N[N+](=O)[O-] + [H],399
C-H,C[C](CS)N[N+](=O)[O-] + [H],400
N-H,CC(CS)[N][N+](=O)[O-] + [H],425
C-H,[CH2]C(CS)N[N+](=O)[O-] + [H],431

### NCc1cscc1[N+](=O)[O-]

bond,radicals formed,bond dissociation enthalpy (kJ/mol)
C-N,NCc1[c]csc1 + O=[N+][O-],313
C-N,[NH2] + [CH2]c1cscc1[N+](=O)[O-],316
C-H,N[CH]c1cscc1[N+](=O)[O-] + [H],339
N-H,[NH]Cc1cscc1[N+](=O)[O-] + [H],416
C-C,[CH2]N + O=[N+]([O-])c1[c]csc1,423
C-H,NCc1[c]scc1[N+](=O)[O-] + [H],495
C-H,NCc1cs[c]c1[N+](=O)[O-] + [H],503

### CC(=O)OC1CCCCC1C(=O)O

bond,radicals formed,bond dissociation enthalpy (kJ/mol)
C-O,CC([O])=O + O=C(O)C1[CH]CCCC1,381
C-C,CC(=O)OC1[CH]CCCC1 + O=[C]O,387
C-H,CC(=O)OC1CCCC[C]1C(=O)O + [H],392
C-C,[CH3] + O=[C]OC1CCCCC1C(=O)O,394
C-H,[CH2]C(=O)OC1CCCCC1C(=O)O + [H],414
C-H,CC(=O)OC1C[CH]CCC1C(=O)O + [H],416
C-H,CC(=O)OC1CC[CH]CC1C(=O)O + [H],416
C-H,CC(=O)OC1CCC[CH]C1C(=O)O + [H],419
C-H,CC(=O)O[C]1CCCCC1C(=O)O + [H],419
C-H,CC(=O)OC1[CH]CCCC1C(=O)O + [H],420
C-O,C[C]=O + [O]C1CCCCC1C(=O)O,424
C-O,CC(=O)OC1CCCCC1[C]=O + [OH],458
O-H,CC(=O)OC1CCCCC1C([O])=O + [H],459

### CCN1CC(CB(O)O)C(S)(C(=O)OC)S1

bond,radicals formed,bond dissociation enthalpy (kJ/mol)
C-S,CCN1CC(CB(O)O)[C](C(=O)OC)S1 + [SH],219
C-N,[CH2]C + COC(=O)C1(S)S[N]CC1CB(O)O,263
C-O,CCN1CC(CB(O)O)C(S)(C([O])=O)S1 + [CH3],283
C-C,CCN1CC(CB(O)O)[C](S)S1 + CO[C]=O,330
S-H,CCN1CC(CB(O)O)C([S])(C(=O)OC)S1 + [H],332
C-C,CCN1C[CH]C(S)(C(=O)OC)S1 + [CH2]B(O)O,347
C-C,[CH3] + [CH2]N1CC(CB(O)O)C(S)(C(=O)OC)S1,356
C-H,CCN1C[C](CB(O)O)C(S)(C(=O)OC)S1 + [H],378
C-H,CCN1[CH]C(CB(O)O)C(S)(C(=O)OC)S1 + [H],391
C-H,C[CH]N1CC(CB(O)O)C(S)(C(=O)OC)S1 + [H],392
C-H,CCN1CC([CH]B(O)O)C(S)(C(=O)OC)S1 + [H],395
C-O,CCN1CC(CB(O)O)C(S)([C]=O)S1 + C[O],415
C-H,[CH2]OC(=O)C1(S)SN(CC)CC1CB(O)O + [H],418
C-H,[CH2]CN1CC(CB(O)O)C(S)(C(=O)OC)S1 + [H],427
C-B,[CH2]C1CN(CC)SC1(S)C(=O)OC + O[B]O,437
O-H,CCN1CC(CB([O])O)C(S)(C(=O)OC)S1 + [H],473
B-O,CCN1CC(C[B]O)C(S)(C(=O)OC)S1 + [OH],617